## Calculated tautomers (gas phase, 298.15 K, ±1.4 to 3 kJ/mol)

| tautomer A | tautomer B | ΔH (A to B) (kJ/mol) | ΔG (A to B) (kJ/mol) | B at equilibrium (%) |
| --- | --- | --- | --- | --- |
| C=C(C)C(C)=NO | C=C(C)C(C)N=O | 85 | 83 | <1 |
| O=c1cc(O)c2ccccc2o1 | O=c1cc(O)oc2ccccc12 | 30 | 30 | <1 |
| CC(O)=CCC(N)CCl | CC(=O)CCC(N)CCl | -29 | -31 | >99 |
| C=C(O)CCC(N)CCl | CC(=O)CCC(N)CCl | -41 | -43 | >99 |
| NC(O)=C1CCN(Cl)C1 | NC(=O)C1CCN(Cl)C1 | -100 | -98 | >99 |
| N=C(O)C1CCN(Cl)C1 | NC(=O)C1CCN(Cl)C1 | -51 | -54 | >99 |
| COC(=O)C1N=c2ccc(C=O)cc2=N1 | COC(=O)c1nc2ccc(C=O)cc2[nH]1 | -149 | -148 | >99 |
| COC(=O)C1=Nc2cc(=CO)ccc2=N1 | COC(=O)c1nc2ccc(C=O)cc2[nH]1 | -147 | -147 | >99 |
| COC(O)=C1N=c2ccc(C=O)cc2=N1 | COC(=O)c1nc2ccc(C=O)cc2[nH]1 | -114 | -116 | >99 |
| COC(=O)C1=NC2=CC(C=O)C=CC2=N1 | COC(=O)c1nc2ccc(C=O)cc2[nH]1 | -186 | -182 | >99 |
| CC1=NC(Sc2cnnc(S(C)(=O)=O)n2)C(=O)S1 | Cc1nc(Sc2cnnc(S(C)(=O)=O)n2)c(O)s1 | 10 | 8 | 4 |
| C=C1NC(Sc2cnnc(S(C)(=O)=O)n2)=C(O)S1 | Cc1nc(Sc2cnnc(S(C)(=O)=O)n2)c(O)s1 | -111 | -110 | >99 |
| C=C1NC(Sc2cnnc(S(C)(=O)=O)n2)C(=O)S1 | Cc1nc(Sc2cnnc(S(C)(=O)=O)n2)c(O)s1 | -32 | -32 | >99 |
| COc1cc(O)nc(=O)[nH]1 | COc1cc(=O)[nH]c(=O)[nH]1 | -45 | -46 | >99 |
| COC1=NC(=O)N=C(O)C1 | COc1cc(=O)[nH]c(=O)[nH]1 | -86 | -85 | >99 |
| COc1cc(O)nc(O)n1 | COc1cc(=O)[nH]c(=O)[nH]1 | -30 | -32 | >99 |
| COc1cc(=O)nc(O)[nH]1 | COc1cc(=O)[nH]c(=O)[nH]1 | -76 | -76 | >99 |